## Effects of one substituent (calculated, gas phase, 298.15 K, ±2 kJ/mol)

### Bond dissociation enthalpy

substituent,molecule,product,bond dissociation enthalpy (kJ/mol)
chloro,CCNC(=O)C(N)Cl,CCN[C]=O + N[CH]Cl,346
methoxycarbonyl,CCNC(=O)C(N)C(=O)OC,CCN[C]=O + COC(=O)[CH]N,290
acetamido,CCNC(=O)C(N)NC(C)=O,CCN[C]=O + CC(=O)N[CH]N,363
cyano,CCNC(=O)C(N)C#N,CCN[C]=O + N#C[CH]N,293
ethyl,CCNC(=O)C(N)CC,CCN[C]=O + CC[CH]N,347

### Imine formation with methylamine with CN

substituent,molecule,product,reaction enthalpy (kJ/mol)
mercapto,O=CC(S)CCF,CN=CC(S)CCF + O,-22
carbamoyl,NC(=O)C(C=O)CCF,CN=CC(CCF)C(N)=O + O,-24
methyl,CC(C=O)CCF,CN=CC(C)CCF + O,-17
H,O=CCCCF,CN=CCCCF + O,-16
cyclobutyl,O=CC(CCF)C1CCC1,CN=CC(CCF)C1CCC1 + O,-22